Isomers of C9H11NO (computed, isolated molecules, 298.15 K, from a machine-learned potential, ±0.9 kJ/mol)

| isomer | ΔH relative to the lowest isomer listed (kJ/mol) |
| --- | --- |
| COC/C=C\c1ccncc1 | 9 |
| COC/C=C/c1ccncc1 | 0 |